Proton affinities of CC(=O)OC1CCN(S(C)(=O)=O)C(=O)C1 (computed, gas phase, 298.15 K, ±0.6 kcal/mol):

{"ion_formed": "CC(=O)OC1CCN(S(C)(=O)=O)C(=[OH+])C1", "atom": "O", "proton_affinity_kcal_per_mol": 214.5}
{"ion_formed": "CC(=O)OC1CCN(S(C)(=O)=[OH+])C(=O)C1", "atom": "O", "proton_affinity_kcal_per_mol": 205.5}
{"ion_formed": "CC(=[OH+])OC1CCN(S(C)(=O)=O)C(=O)C1", "atom": "O", "proton_affinity_kcal_per_mol": 204.7}